## Computed conformers (gas phase, atoms numbered as in the SMILES, hydrogens last, machine-learned potential, ±0.1 kcal/mol)

### Cc1ccc([C@H](O)[C@H](O)CN)cc1

conformer: shape | ΔE (kcal/mol)
1: C4-C5-C6-O7 15°; C5-C6-O7-H20 -77°; C5-C6-C8-O9 179°; C6-C8-O9-H22 -27°; C6-C8-C10-N11 62°; hydrogen bond O7-H···N11 1.93 Å; hydrogen bond O9-H···O7 2.16 Å | 0.00
2: C4-C5-C6-O7 16°; C5-C6-O7-H20 -168°; C5-C6-C8-O9 177°; C6-C8-O9-H22 -155°; C6-C8-C10-N11 167°; hydrogen bond O7-H···O9 2.17 Å; hydrogen bond O9-H···N11 2.07 Å | 0.09
3: C4-C5-C6-O7 -164°; C5-C6-O7-H20 -168°; C5-C6-C8-O9 177°; C6-C8-O9-H22 -155°; C6-C8-C10-N11 167°; hydrogen bond O7-H···O9 2.17 Å; hydrogen bond O9-H···N11 2.07 Å | 0.11
4: C4-C5-C6-O7 -141°; C5-C6-O7-H20 -90°; C5-C6-C8-O9 76°; C6-C8-O9-H22 -99°; C6-C8-C10-N11 84°; hydrogen bond O7-H···O9 2.10 Å; hydrogen bond O9-H···N11 2.01 Å | 1.02
5: C4-C5-C6-O7 -141°; C5-C6-O7-H20 -90°; C5-C6-C8-O9 76°; C6-C8-O9-H22 -99°; C6-C8-C10-N11 85°; hydrogen bond O7-H···O9 2.10 Å; hydrogen bond O9-H···N11 2.01 Å | 1.07

### Cc1ccc([C@H](O)[C@@H](O)CN)cc1

1: C4-C5-C6-O7 44°; C5-C6-O7-H20 -166°; C5-C6-C8-O9 174°; C6-C8-O9-H22 160°; C6-C8-C10-N11 -171°; hydrogen bond O7-H···O9 2.15 Å; hydrogen bond O9-H···N11 2.13 Å | 0.00
2: C4-C5-C6-O7 13°; C5-C6-O7-H20 -175°; C5-C6-C8-O9 71°; C6-C8-O9-H22 21°; C6-C8-C10-N11 -62°; hydrogen bond O7-H···N11 1.94 Å; hydrogen bond O9-H···O7 2.16 Å | 0.11
3: C4-C5-C6-O7 -159°; C5-C6-O7-H20 58°; C5-C6-C8-O9 -70°; C6-C8-O9-H22 101°; C6-C8-C10-N11 -86°; hydrogen bond O9-H···N11 2.00 Å | 1.15
4: C4-C5-C6-O7 -79°; C5-C6-O7-H20 -78°; C5-C6-C8-O9 75°; C6-C8-O9-H22 152°; C6-C8-C10-N11 -168°; hydrogen bond O7-H···O9 2.20 Å; hydrogen bond O9-H···N11 2.07 Å | 1.70

### Cc1ccc([C@H](O)[C@@H](O)COC(F)(F)F)cc1

1: C4-C5-C6-O7 -143°; C5-C6-O7-H24 -165°; C5-C6-C8-O9 175°; C6-C8-O9-H26 77°; C6-C8-C10-O11 -63°; hydrogen bond O7-H···O9 2.20 Å | 0.00
2: C4-C5-C6-O7 -141°; C5-C6-O7-H24 64°; C5-C6-C8-O9 179°; C6-C8-O9-H26 -44°; C6-C8-C10-O11 -52°; hydrogen bond O9-H···O7 2.18 Å | 0.04
3: C4-C5-C6-O7 -133°; C5-C6-O7-H24 58°; C5-C6-C8-O9 177°; C6-C8-O9-H26 -49°; C6-C8-C10-O11 170°; hydrogen bond O9-H···O7 2.17 Å | 1.63
4: C4-C5-C6-O7 -136°; C5-C6-O7-H24 -168°; C5-C6-C8-O9 178°; C6-C8-O9-H26 -174°; C6-C8-C10-O11 -170°; hydrogen bond O7-H···O9 2.18 Å | 1.68
5: C4-C5-C6-O7 26°; C5-C6-O7-H24 56°; C5-C6-C8-O9 -63°; C6-C8-O9-H26 75°; C6-C8-C10-O11 -78° | 2.09